# Calculated vibrations (isolated molecules, harmonic)

## C=CN1CCN(Cc2ccccc2)CC1, C13H18N2

Vibrational wavenumbers, cm⁻¹: 26, 43, 56, 98, 157, 185, 224, 230, 279, 316, 324, 340, 411, 417, 425, 479, 504, 556, 615, 625, 633, 710, 715, 754, 789, 824, 834, 839, 862, 874, 928, 958, 990, 997, 1006, 1009, 1018, 1019, 1038, 1050, 1084, 1092, 1100, 1135, 1167, 1172, 1185, 1195, 1212, 1229, 1235, 1241, 1291, 1303, 1323, 1334, 1344, 1358, 1372, 1379, 1388, 1407, 1426, 1440, 1467, 1486, 1488, 1493, 1497, 1502, 1510, 1533, 1634, 1654, 1682, 2927, 2929, 2935, 2967, 2972, 3052, 3077, 3085, 3090, 3092, 3161, 3170, 3177, 3180, 3189, 3197, 3207, 3266
Zero-point energy: 181.8 kcal/mol
Entropy at 298.15 K (vibrations below 60 cm^-1 counted as 60): 479.8 J/(mol K)
Rotational constants (GHz): 1.785, 0.258, 0.250

## C=CN1CCN(Cl)CC1, C6H11ClN2

Vibrational wavenumbers, cm⁻¹: 75, 154, 199, 229, 277, 302, 329, 340, 433, 492, 516, 596, 704, 736, 791, 834, 868, 910, 962, 997, 1010, 1061, 1082, 1092, 1142, 1166, 1201, 1223, 1269, 1303, 1312, 1333, 1364, 1376, 1391, 1405, 1428, 1467, 1492, 1496, 1502, 1512, 1684, 2975, 2979, 3002, 3003, 3092, 3096, 3114, 3116, 3163, 3176, 3265
Zero-point energy: 107.3 kcal/mol
Entropy at 298.15 K (vibrations below 60 cm^-1 counted as 60): 382.1 J/(mol K)
Rotational constants (GHz): 4.306, 0.707, 0.626

## C=CN1CCN(F)CC1, C6H11FN2

Vibrational wavenumbers, cm⁻¹: 83, 163, 224, 237, 277, 340, 354, 376, 472, 500, 550, 626, 714, 788, 829, 835, 869, 958, 965, 997, 1011, 1055, 1086, 1098, 1148, 1168, 1209, 1218, 1284, 1302, 1310, 1332, 1360, 1373, 1390, 1398, 1427, 1468, 1495, 1501, 1505, 1523, 1684, 2979, 2984, 3019, 3021, 3099, 3102, 3122, 3124, 3164, 3178, 3266
Zero-point energy: 108.0 kcal/mol
Entropy at 298.15 K (vibrations below 60 cm^-1 counted as 60): 372.0 J/(mol K)
Rotational constants (GHz): 4.349, 0.971, 0.827

## C=CN1CCN(OC)CC1, C7H14N2O

Vibrational wavenumbers, cm⁻¹: 14, 70, 145, 195, 211, 235, 269, 312, 340, 387, 419, 500, 509, 547, 619, 713, 787, 825, 831, 869, 962, 968, 996, 1014, 1066, 1086, 1096, 1096, 1150, 1177, 1185, 1207, 1220, 1226, 1283, 1308, 1313, 1332, 1362, 1374, 1392, 1404, 1429, 1465, 1467, 1488, 1493, 1498, 1503, 1514, 1518, 1682, 2970, 2974, 3000, 3002, 3022, 3089, 3091, 3095, 3101, 3104, 3136, 3162, 3177, 3266
Zero-point energy: 133.3 kcal/mol
Entropy at 298.15 K (vibrations below 60 cm^-1 counted as 60): 411.9 J/(mol K)
Rotational constants (GHz): 3.869, 0.696, 0.626

## CC(=O)N1CCN(Br)CC1, C6H11BrN2O

Vibrational wavenumbers, cm⁻¹: 15, 100, 150, 168, 189, 239, 259, 312, 325, 422, 441, 480, 516, 592, 603, 692, 735, 857, 882, 943, 988, 1014, 1049, 1056, 1084, 1091, 1148, 1157, 1225, 1260, 1280, 1308, 1321, 1358, 1381, 1393, 1397, 1408, 1476, 1486, 1492, 1494, 1500, 1507, 1512, 1726, 2987, 2996, 3024, 3032, 3052, 3110, 3115, 3123, 3147, 3150, 3174
Zero-point energy: 110.0 kcal/mol
Entropy at 298.15 K (vibrations below 60 cm^-1 counted as 60): 419.1 J/(mol K)
Rotational constants (GHz): 2.853, 0.400, 0.369